**Electron affinities of radicals (computed, isolated molecules, 298.15 K, from a machine-learned potential, ±0.02 eV)**

radical	anion	electron affinity (eV)
C[C](CC1CC1)C(=O)O	C[C-](CC1CC1)C(=O)O	1.547
O=C[C]1CCC(F)C1	O=C[C-]1CCC(F)C1	1.687
CC(CC1CC1)C([O])=O	CC(CC1CC1)C(=O)[O-]	3.408
Cc1cc2ccc(C([O])=O)cc2o1	Cc1cc2ccc(C(=O)[O-])cc2o1	3.565